Calculated bonds broken and formed (isolated molecules, 298.15 K, bond dissociation enthalpies in kcal/mol, ±0.5 kcal/mol):

OCc1ccncc1O + hydrogen ([H][H]) -> methanol (CO) + 3-hydroxypyridine (Oc1cccnc1): ΔH -2.4 kcal/mol
  broken: C-C in OCc1ccncc1O 102.6, H-H in hydrogen ([H][H]) 104.1
  formed: C-H in methanol (CO) 96.0, C-H in 3-hydroxypyridine (Oc1cccnc1) 113.1